# Bonds broken and formed (calculated, gas phase, 298.15 K, bond dissociation enthalpies in kJ/mol, ±2 kJ/mol)

C#Cc1ccc2nc(C=C)[nH]c2c1 + water, O -> C=Cc1nc2ccc(O)cc2[nH]1 + acetylene, C#C
Broken: C-C in C#Cc1ccc2nc(C=C)[nH]c2c1 587.1, O-H in water, O 496.4
Formed: C-O in C=Cc1nc2ccc(O)cc2[nH]1 465.0, C-H in acetylene, C#C 557.2
ΔH = 1083.5 - 1022.2 = 61.3 kJ/mol

C#Cc1ccc2nc[nH]c2c1 + chloromethane, CCl -> methane, C + C#Cc1ccc2nc(Cl)[nH]c2c1
Broken: H-C in C#Cc1ccc2nc[nH]c2c1 485.1, C-Cl in chloromethane, CCl 349.7
Formed: H-C in methane, C 438.0, C-Cl in C#Cc1ccc2nc(Cl)[nH]c2c1 413.0
ΔH = 834.8 - 851.0 = -16.2 kJ/mol